**Heats of reaction (calculated, isolated molecules, 298.15 K, ±0.7 kcal/mol)**

reaction	type	reaction enthalpy (kcal/mol)
O=C(O)c1cc(S)n[nH]1 + methanol, CO -> COC(=O)c1cc(S)n[nH]1 + water, O	esterification with methanol	-5.3
O=C(O)c1cc[nH]n1 + chlorine, ClCl -> O=C(O)c1n[nH]cc1Cl + hydrogen chloride, Cl	chlorination of the aromatic ring	-22.8
O=C(O)c1ccn[nH]1 + nitric acid, O[N+](=O)[O-] -> O=C(O)c1cc([N+](=O)[O-])n[nH]1 + water, O	nitration of the aromatic ring with nitric acid	-24.7
O=Cc1cc(C(F)(F)F)[nH]n1 + methane, C -> Cc1cc(C=O)n[nH]1 + fluoroform, FC(F)F	exchange of groups with methane	-0.2